Bond dissociation enthalpy by substituent (calculated, gas phase, 298.15 K, machine-learned potential, ±0.5 kcal/mol)

substituent,molecule,product,bond dissociation enthalpy (kcal/mol)
isopropyl,CC(C)CNC(=O)CN,CC(C)C[N]C(=O)CN + [H],108.6
methylthio,CSCNC(=O)CN,CSC[N]C(=O)CN + [H],108.8
4-(trifluoromethyl)phenyl,NCC(=O)NCc1ccc(C(F)(F)F)cc1,NCC(=O)[N]Cc1ccc(C(F)(F)F)cc1 + [H],110.0
methoxymethyl,COCCNC(=O)CN,COCC[N]C(=O)CN + [H],110.0
bromo,NCC(=O)NCBr,NCC(=O)[N]CBr + [H],110.1
cyano,N#CCNC(=O)CN,N#CC[N]C(=O)CN + [H],110.9
trifluoromethyl,NCC(=O)NCC(F)(F)F,NCC(=O)[N]CC(F)(F)F + [H],111.0
methylsulfonyl,CS(=O)(=O)CNC(=O)CN,CS(=O)(=O)C[N]C(=O)CN + [H],112.5